Bond dissociation enthalpy by substituent, calculated (gas phase, 298.15 K, ±2 kJ/mol):

| substituent | molecule | product | bond dissociation enthalpy (kJ/mol) |
| --- | --- | --- | --- |
| 2-hydroxyethyl | O=C(O)CCCCCCO | O=C(O)C[CH]CCCCO + [H] | 412.9 |
| H | CCCCC(=O)O | CC[CH]CC(=O)O + [H] | 415.9 |
| vinyl | C=CCCCCC(=O)O | C=CCC[CH]CC(=O)O + [H] | 417.2 |
| cyclopropyl | O=C(O)CCCCC1CC1 | O=C(O)C[CH]CCC1CC1 + [H] | 418.0 |
| chloro | O=C(O)CCCCCl | O=C(O)C[CH]CCCl + [H] | 420.8 |

| substituent | molecule | product | bond dissociation enthalpy (kJ/mol) |
| --- | --- | --- | --- |
| chloro | COC(=O)CC(=N)OCCl | COC(=O)C[C]=N + [O]CCl | 401.1 |
| cyclobutyl | COC(=O)CC(=N)OCC1CCC1 | COC(=O)C[C]=N + [O]CC1CCC1 | 415.6 |
| chloromethyl | COC(=O)CC(=N)OCCCl | COC(=O)C[C]=N + [O]CCCl | 417.2 |
| H | COC(=N)CC(=O)OC | C[O] + COC(=O)C[C]=N | 418.3 |
| 2-hydroxyethyl | COC(=O)CC(=N)OCCCO | COC(=O)C[C]=N + [O]CCCO | 424.6 |

| substituent | molecule | product | bond dissociation enthalpy (kJ/mol) |
| --- | --- | --- | --- |
| methyl | Cc1ccc2ccc(C(=O)O)cc2n1 | Cc1c[c]c2ccc(C(=O)O)cc2n1 + [H] | 470.6 |
| vinyl | C=Cc1ccc2ccc(C(=O)O)cc2n1 | C=Cc1c[c]c2ccc(C(=O)O)cc2n1 + [H] | 471.2 |
| formyl | O=Cc1ccc2ccc(C(=O)O)cc2n1 | O=Cc1c[c]c2ccc(C(=O)O)cc2n1 + [H] | 472.1 |
| hydroxymethyl | O=C(O)c1ccc2ccc(CO)nc2c1 | O=C(O)c1ccc2[c]cc(CO)nc2c1 + [H] | 472.2 |
| carbamoyl | NC(=O)c1ccc2ccc(C(=O)O)cc2n1 | NC(=O)c1c[c]c2ccc(C(=O)O)cc2n1 + [H] | 472.3 |